# Electron affinities of radicals (calculated, gas phase, 298.15 K, ±0.5 kcal/mol)

radical	anion	electron affinity (kcal/mol)
CCc1oc(C([O])=O)cc1N	CCc1oc(C(=O)[O-])cc1N	82.5
CCc1oc(C(=O)O)cc1[NH]	CCc1oc(C(=O)O)cc1[NH-]	38.7